## Computed bonds broken and formed (gas phase, 298.15 K, bond dissociation enthalpies in kcal/mol, ±0.5 kcal/mol)

CCC1CC(Br)CO1 + chloromethane, CCl → CC(C)C1CC(Br)CO1 + hydrogen chloride, Cl: ΔH -9.1 kcal/mol
  broken: C-H in CCC1CC(Br)CO1 99.9, C-Cl in chloromethane, CCl 83.6
  formed: C-C in CC(C)C1CC(Br)CO1 89.6, H-Cl in hydrogen chloride, Cl 103.0